Calculated enthalpies of isomers of C8H16N2O (gas phase, 298.15 K, from a machine-learned potential, ±0.2 kcal/mol)

isomer	relative enthalpy (kcal/mol)
C=C[C@H](CN)OC/C=C\CN	1.1
C=C[C@H](CN)OC/C=C/CN	0.0